Computed enthalpies of isomers (isolated molecules, 298.15 K):

**C11H13NO (±0.6 kcal/mol)**

isomer	enthalpy above the lowest of these (kcal/mol)
C#CCC[C@H](O)c1ccc(N)cc1	33.5
CC#C[C@H](O)Cc1ccc(N)cc1	31.6
CC#CC[C@H](O)c1ccc(N)cc1	29.9
CCC[C@H](O)c1ccc(C#N)cc1	0.0

**C12H21NO (±0.6 kcal/mol)**

isomer	enthalpy above the lowest of these (kcal/mol)
C#C[C@H]1C[C@@H](C)C[C@@H](OCC)CCN1	58.6
C=C[C@H]1C[C@@H](N(C)C)CC[C@@H]1C(C)=O	21.4
CC(=O)[C@H]1CC[C@@H]2CCCN[C@H]2CC1	0.0

**C19H12N4O (±1 kcal/mol)**

isomer	enthalpy above the lowest of these (kcal/mol)
c1ccc2c(c1)ccc1ncc(Nc3cccc4nonc34)cc12	48.4
c1cc(Cc2cccc3c2oc2ncncc23)c2nccnc2c1	0.0

**C8H8F2N2O2 (±0.6 kcal/mol)**

isomer	enthalpy above the lowest of these (kcal/mol)
CCC(F)(F)c1ncccc1[N+](=O)[O-]	87.7
O=C(NOc1ccccc1)NC(F)F	44.3
O=C(CCO)c1cncc(C(F)F)n1	35.7
Cc1cnc(C(F)(F)CC(=O)O)nc1	8.9
Nc1ccc(N(C(=O)O)C(F)F)cc1	0.0

**C16H19N (±0.3 kcal/mol)**

isomer	enthalpy above the lowest of these (kcal/mol)
C=C[C@H](C#CC)C[C@@H](C=C)c1ccc(N)cc1	0.7
C=C[C@H](C#CC)C[C@H](C=C)c1ccc(N)cc1	0.0

**C3H6BrNO2 (±0.17 kcal/mol)**

isomer	enthalpy above the lowest of these (kcal/mol)
COC/C(Br)=N\O	3.7
COC/C(Br)=N/O	0.0

**C6H6BrNO (±0.4 kcal/mol)**

isomer	enthalpy above the lowest of these (kcal/mol)
COc1ncccc1Br	3.5
COc1cc(Br)ccn1	1.8
OCc1cc(Br)ccn1	0.0

**C12H10N2O2 (±0.3 kcal/mol)**

isomer	enthalpy above the lowest of these (kcal/mol)
N#C/C=C/[C@H]1C[C@@H]1c1ccc([N+](=O)[O-])cc1	1.1
N#C/C=C/[C@H]1C[C@H]1c1ccc([N+](=O)[O-])cc1	0.9
N#C/C=C\[C@H]1C[C@@H]1c1ccc([N+](=O)[O-])cc1	0.1
N#C/C=C\[C@H]1C[C@H]1c1ccc([N+](=O)[O-])cc1	0.0